## Acidities of CN(C)CC(O)CC(C)(C)C (calculated, gas phase, 298.15 K, ±0.5 kcal/mol)

ion formed	atom	deprotonation enthalpy (kcal/mol)
CN(C)CC([O-])CC(C)(C)C	O	370.6